Conformers, calculated (isolated molecules, atoms numbered as in the SMILES, hydrogens last, from a machine-learned potential, ±0.4 kJ/mol):

Cc1nnnc2c1C[C@H](Br)N[C@@H]2[C@@H](O)C1CCCCC1

conformer: shape | relative energy (kJ/mol)
- 1: N11-C12-C13-O14 155°; C12-C13-O14-H30 61°; C12-C13-C15-C16 51°; C13 on C15 equatorial; hydrogen bond O14-H···N5 2.17 Å | 0.00
- 2: N11-C12-C13-O14 -41°; C12-C13-O14-H30 32°; C12-C13-C15-C16 178°; C13 on C15 equatorial; hydrogen bond O14-H···N11 2.03 Å | 4.95
- 3: N11-C12-C13-O14 170°; C12-C13-O14-H30 49°; C12-C13-C15-C16 -56°; C13 on C15 equatorial; hydrogen bond O14-H···N5 1.97 Å | 7.82
- 4: N11-C12-C13-O14 171°; C12-C13-O14-H30 46°; C12-C13-C15-C16 173°; C13 on C15 axial; hydrogen bond O14-H···N5 1.92 Å | 18.03
- 5: N11-C12-C13-O14 -48°; C12-C13-O14-H30 -161°; C12-C13-C15-C16 176°; C13 on C15 axial | 19.82

COc1cc(C#N)no1

- 1: C1-O2-C3-C4 0° | 0.00
- 2: C1-O2-C3-C4 179° | 0.94

N[C@]12CNCC[C@]1([C@H](Cl)Oc1ncno1)O2

- 1: H17-N1-C2-C3 -173°; C6-C7-C8-Cl9 -86°; C7-C8-O10-C11 -160°; C8-O10-C11-N12 2° | 0.00
- 2: H17-N1-C2-C3 -176°; C6-C7-C8-Cl9 -77°; C7-C8-O10-C11 -160°; C8-O10-C11-N12 9° | 3.96
- 3: H17-N1-C2-C3 -171°; C6-C7-C8-Cl9 26°; C7-C8-O10-C11 -152°; C8-O10-C11-N12 6° | 7.52
- 4: H17-N1-C2-C3 -53°; C6-C7-C8-Cl9 -86°; C7-C8-O10-C11 -159°; C8-O10-C11-N12 178° | 8.34

N[C@]12CNCC[C@]1([C@@H](Cl)Oc1ncno1)O2

- 1: H17-N1-C2-C3 -54°; C6-C7-C8-Cl9 -92°; C7-C8-O10-C11 113°; C8-O10-C11-N12 17° | 0.00
- 2: H17-N1-C2-C3 -54°; C6-C7-C8-Cl9 -97°; C7-C8-O10-C11 109°; C8-O10-C11-N12 -163° | 8.66
- 3: H17-N1-C2-C3 -173°; C6-C7-C8-Cl9 164°; C7-C8-O10-C11 154°; C8-O10-C11-N12 -7° | 10.31
- 4: H17-N1-C2-C3 -61°; C6-C7-C8-Cl9 170°; C7-C8-O10-C11 154°; C8-O10-C11-N12 -10° | 10.82
- 5: H17-N1-C2-C3 -59°; C6-C7-C8-Cl9 174°; C7-C8-O10-C11 154°; C8-O10-C11-N12 -7° | 10.90

N[C@]12CNCC[C@@]1([C@@H](Cl)Oc1ncno1)O2

- 1: H17-N1-C2-C3 64°; C6-C7-C8-Cl9 -72°; C7-C8-O10-C11 160°; C8-O10-C11-N12 -5° | 0.00
- 2: H17-N1-C2-C3 54°; C6-C7-C8-Cl9 -70°; C7-C8-O10-C11 162°; C8-O10-C11-N12 175° | 8.85
- 3: H17-N1-C2-C3 -39°; C6-C7-C8-Cl9 16°; C7-C8-O10-C11 -57°; C8-O10-C11-N12 164° | 16.68
- 4: H17-N1-C2-C3 -44°; C6-C7-C8-Cl9 -66°; C7-C8-O10-C11 160°; C8-O10-C11-N12 -4° | 24.96
- 5: H17-N1-C2-C3 -54°; C6-C7-C8-Cl9 67°; C7-C8-O10-C11 157°; C8-O10-C11-N12 -7° | 26.43

C#C[C@H](C=C)O/C=C\CCl

- 1: C2-C3-C4-C5 4°; C2-C3-O6-C7 63°; C3-O6-C7-C8 170°; C7-C8-C9-Cl10 -111° | 0.00
- 2: C2-C3-C4-C5 -135°; C2-C3-O6-C7 55°; C3-O6-C7-C8 164°; C7-C8-C9-Cl10 -101° | 0.79
- 3: C2-C3-C4-C5 5°; C2-C3-O6-C7 -67°; C3-O6-C7-C8 -169°; C7-C8-C9-Cl10 108° | 1.63
- 4: C2-C3-C4-C5 6°; C2-C3-O6-C7 -66°; C3-O6-C7-C8 174°; C7-C8-C9-Cl10 -116° | 2.32
- 5: C2-C3-C4-C5 -125°; C2-C3-O6-C7 -66°; C3-O6-C7-C8 169°; C7-C8-C9-Cl10 -118° | 4.26